Effects of one substituent (computed, gas phase, 298.15 K, ±2 kJ/mol):

Bond dissociation enthalpy

substituent: molecule, product, bond dissociation enthalpy (kJ/mol)
dimethylamino: CN(C)NC(=S)N[N+](=O)[O-], CN(C)[N]C(=S)N[N+](=O)[O-] + [H], 336
4-aminophenyl: Nc1ccc(NC(=S)N[N+](=O)[O-])cc1, Nc1ccc([N]C(=S)N[N+](=O)[O-])cc1 + [H], 374
cyano: N#CNC(=S)N[N+](=O)[O-], N#C[N]C(=S)N[N+](=O)[O-] + [H], 375
cyclopropyl: O=[N+]([O-])NC(=S)NC1CC1, O=[N+]([O-])NC(=S)[N]C1CC1 + [H], 408
H: NC(=S)N[N+](=O)[O-], [NH]C(=S)N[N+](=O)[O-] + [H], 414
fluoromethyl: O=[N+]([O-])NC(=S)NCF, O=[N+]([O-])NC(=S)[N]CF + [H], 415

Exchange of chlorine for hydroxyl with O

substituent: molecule, product, reaction enthalpy (kJ/mol)
phenoxy: OCC(Cl)Oc1ccccc1, OCC(O)Oc1ccccc1 + Cl, -5
fluoromethyl: OCC(Cl)CF, OCC(O)CF + Cl, 14
hydroxymethyl: OCC(Cl)CO, OCC(O)CO + Cl, 14
4-pyridyl: OCC(Cl)c1ccncc1, OCC(O)c1ccncc1 + Cl, 15
4-(trifluoromethyl)phenyl: OCC(Cl)c1ccc(C(F)(F)F)cc1, OCC(O)c1ccc(C(F)(F)F)cc1 + Cl, 16
4-fluorophenyl: OCC(Cl)c1ccc(F)cc1, OCC(O)c1ccc(F)cc1 + Cl, 17
2-furyl: OCC(Cl)c1ccco1, OCC(O)c1ccco1 + Cl, 17
phenyl: OCC(Cl)c1ccccc1, OCC(O)c1ccccc1 + Cl, 17
4-methoxyphenyl: COc1ccc(C(Cl)CO)cc1, COc1ccc(C(O)CO)cc1 + Cl, 18
amino: NC(Cl)CO, NC(O)CO + Cl, 20
4-methylphenyl: Cc1ccc(C(Cl)CO)cc1, Cc1ccc(C(O)CO)cc1 + Cl, 21
ethyl: CCC(Cl)CO, CCC(O)CO + Cl, 22

Oxime formation with NO

substituent: molecule, product, reaction enthalpy (kJ/mol)
H: CC(=O)C1CC1 (acetylcyclopropane), CC(=NO)C1CC1 + O, -35
isopropenyl: C=C(C)CC(=O)C1CC1, C=C(C)CC(=NO)C1CC1 + O, -34
4-methoxyphenyl: COc1ccc(CC(=O)C2CC2)cc1, COc1ccc(CC(=NO)C2CC2)cc1 + O, -34
methylthio: CSCC(=O)C1CC1, CSCC(=NO)C1CC1 + O, -34
ethynyl: C#CCC(=O)C1CC1, C#CCC(=NO)C1CC1 + O, -32
amino: NCC(=O)C1CC1, NCC(=NO)C1CC1 + O, -27